Vibrations, calculated (gas phase, harmonic)

**N#Cc1ccc([C@H](CN)Cc2ccco2)cc1, C14H14N2O**

Vibrational wavenumbers, cm⁻¹: 20, 32, 61, 78, 98, 118, 149, 163, 188, 251, 271, 276, 315, 348, 367, 411, 482, 501, 541, 557, 583, 610, 629, 657, 703, 742, 747, 768, 810, 822, 851, 855, 868, 873, 881, 900, 934, 966, 975, 990, 1005, 1032, 1040, 1067, 1102, 1126, 1142, 1162, 1179, 1194, 1204, 1225, 1231, 1246, 1278, 1306, 1309, 1330, 1349, 1375, 1388, 1424, 1427, 1449, 1481, 1506, 1547, 1551, 1608, 1644, 1658, 1668, 2280, 3022, 3047, 3057, 3084, 3105, 3180, 3194, 3208, 3210, 3257, 3268, 3291, 3512, 3596
Zero-point energy: 158.6 kcal/mol
Entropy at 298.15 K (vibrations below 60 cm^-1 counted as 60): 518.7 J/(mol K)
Rotational constants (GHz): 0.809, 0.286, 0.236

**N#Cc1ccc(C[C@H](Br)CN)cc1, C10H11BrN2**

Vibrational wavenumbers, cm⁻¹: 36, 48, 51, 119, 144, 152, 174, 224, 262, 287, 322, 365, 409, 434, 466, 548, 551, 580, 640, 656, 713, 760, 830, 858, 858, 869, 881, 938, 978, 995, 1012, 1042, 1071, 1128, 1135, 1172, 1195, 1199, 1218, 1232, 1242, 1315, 1326, 1342, 1351, 1390, 1431, 1445, 1488, 1508, 1547, 1612, 1656, 1660, 2280, 3014, 3067, 3071, 3104, 3133, 3178, 3190, 3208, 3209, 3504, 3592
Zero-point energy: 120.7 kcal/mol
Entropy at 298.15 K (vibrations below 60 cm^-1 counted as 60): 477.0 J/(mol K)
Rotational constants (GHz): 1.869, 0.220, 0.206

**N#Cc1ccc(C[C@H](CN)C(F)F)cc1, C11H12F2N2**

Vibrational wavenumbers, cm⁻¹: 26, 38, 48, 64, 97, 130, 147, 181, 229, 238, 272, 306, 351, 397, 409, 438, 465, 525, 548, 555, 573, 631, 657, 715, 752, 830, 838, 855, 859, 870, 924, 977, 991, 995, 1042, 1058, 1079, 1100, 1127, 1135, 1164, 1199, 1206, 1220, 1222, 1241, 1289, 1317, 1332, 1355, 1364, 1387, 1407, 1424, 1445, 1450, 1498, 1514, 1548, 1612, 1661, 1671, 2281, 3037, 3051, 3060, 3095, 3098, 3112, 3179, 3185, 3208, 3209, 3511, 3593
Zero-point energy: 135.3 kcal/mol
Entropy at 298.15 K (vibrations below 60 cm^-1 counted as 60): 504.8 J/(mol K)
Rotational constants (GHz): 1.505, 0.253, 0.234

**N#Cc1ccc(C[C@H](CN)CF)cc1, C11H13FN2**

Vibrational wavenumbers, cm⁻¹: 32, 39, 49, 70, 128, 139, 169, 213, 235, 264, 278, 307, 352, 409, 430, 471, 529, 548, 574, 578, 656, 714, 751, 812, 837, 852, 857, 867, 897, 958, 978, 993, 1019, 1042, 1054, 1078, 1085, 1130, 1166, 1198, 1205, 1217, 1220, 1240, 1278, 1296, 1318, 1336, 1355, 1384, 1398, 1418, 1437, 1445, 1493, 1513, 1525, 1548, 1612, 1660, 1667, 2280, 3029, 3038, 3041, 3054, 3090, 3100, 3110, 3178, 3185, 3208, 3209, 3512, 3593
Zero-point energy: 140.0 kcal/mol
Entropy at 298.15 K (vibrations below 60 cm^-1 counted as 60): 489.2 J/(mol K)
Rotational constants (GHz): 1.874, 0.286, 0.269